Reaction enthalpies from bond strengths, computed (isolated molecules, 298.15 K, bond dissociation enthalpies in kJ/mol, ±2 kJ/mol)

CN(C)CCCCCl + Br (hydrogen bromide) -> CN(C)CCC(Br)CCl + [H][H] (hydrogen)
Broken: C-H in CN(C)CCCCCl 410.8, Br-H in Br (hydrogen bromide) 364.7
Formed: C-Br in CN(C)CCC(Br)CCl 294.3, H-H in [H][H] (hydrogen) 435.4
ΔH = 775.5 - 729.7 = 45.8 kJ/mol